# Conformers of CC(=O)NCC(=O)SCP(C)C (calculated, gas phase, atoms numbered as in the SMILES, hydrogens last, ±0.1 kcal/mol)

{"conformer": "1", "shape": "C1-C2-N4-C5 -173°; C2-N4-C5-C6 90°; N4-C5-C6-O7 -180°; C5-C6-S8-C9 -180°; C6-S8-C9-P10 -174°", "delta_e_kcal_per_mol": 0.00}
{"conformer": "2", "shape": "C1-C2-N4-C5 -179°; C2-N4-C5-C6 176°; N4-C5-C6-O7 0°; C5-C6-S8-C9 -180°; C6-S8-C9-P10 178°", "delta_e_kcal_per_mol": 0.06}
{"conformer": "3", "shape": "C1-C2-N4-C5 -177°; C2-N4-C5-C6 175°; N4-C5-C6-O7 -2°; C5-C6-S8-C9 178°; C6-S8-C9-P10 -174°", "delta_e_kcal_per_mol": 0.07}
{"conformer": "4", "shape": "C1-C2-N4-C5 -167°; C2-N4-C5-C6 76°; N4-C5-C6-O7 14°; C5-C6-S8-C9 -177°; C6-S8-C9-P10 -168°", "delta_e_kcal_per_mol": 0.23}
{"conformer": "5", "shape": "C1-C2-N4-C5 -166°; C2-N4-C5-C6 73°; N4-C5-C6-O7 16°; C5-C6-S8-C9 -178°; C6-S8-C9-P10 -168°", "delta_e_kcal_per_mol": 0.67}